## Geometry and vibrations, computed (gas phase, Å, at the energy minimum)

### CS[C@H]1CCC[C@H](CO)N1, C7H15NOS

25
CS[C@H]1CCC[C@H](CO)N1
C -2.8071 0.0489 -2.2117
S -1.4054 0.9428 -1.5187
C -1.1450 -0.0555 0.0120
C -0.5628 -1.4318 -0.2745
C 0.8826 -1.3397 -0.7427
C 1.7079 -0.5573 0.2704
C 1.1024 0.8132 0.5357
C 1.8079 1.5412 1.6692
O 1.6997 0.8430 2.8933
N -0.3009 0.6602 0.9433
H -3.5843 -0.0823 -1.4604
H -3.2030 0.6544 -3.0230
H -2.5094 -0.9188 -2.6084
H -2.1350 -0.1560 0.4600
H -0.6120 -2.0068 0.6541
H -1.1823 -1.9457 -1.0097
H 1.2946 -2.3401 -0.8766
H 0.9165 -0.8409 -1.7135
H 2.7318 -0.4257 -0.0830
H 1.7547 -1.1038 1.2140
H 1.1945 1.4257 -0.3725
H 1.3892 2.5507 1.7648
H 2.8695 1.6392 1.4456
H 0.7965 0.5081 2.9209
H -0.7007 1.5768 1.1116

Frequencies (harmonic, cm-1): 47, 87, 109, 135, 166, 201, 229, 276, 311, 359, 368, 455, 479, 504, 586, 655, 728, 744, 813, 825, 879, 893, 909, 970, 978, 983, 996, 1017, 1076, 1102, 1113, 1133, 1164, 1201, 1214, 1250, 1287, 1300, 1316, 1350, 1357, 1364, 1375, 1388, 1395, 1417, 1444, 1473, 1483, 1491, 1494, 1499, 1504, 1523, 2965, 2988, 3031, 3040, 3042, 3044, 3052, 3086, 3090, 3094, 3099, 3126, 3145, 3498, 3769
Zero-point energy: 6.043 eV
Entropy at 298.15 K (vibrations below 60 cm^-1 counted as 60): 430.7 J/(mol K)
Rotational constants (GHz): 2.169, 0.685, 0.607

### CS[C@H]1CCC[C@@H](CO)N1, C7H15NOS

25
CS[C@H]1CCC[C@@H](CO)N1
C -2.5913 -1.7173 1.4481
S -1.3185 -0.7983 2.3299
C -0.6715 0.1954 0.9704
C 0.3125 1.2145 1.5385
C 0.9383 2.0358 0.4135
C 1.5472 1.1313 -0.6539
C 0.5101 0.1308 -1.1463
C 1.0601 -0.8456 -2.1669
O 0.0589 -1.7321 -2.6193
N -0.0734 -0.6571 -0.0525
H -3.3459 -1.0406 1.0524
H -3.0557 -2.3873 2.1671
H -2.1508 -2.2962 0.6420
H -1.5099 0.7203 0.5026
H -0.1953 1.8615 2.2544
H 1.0940 0.6742 2.0818
H 1.6907 2.7116 0.8202
H 0.1662 2.6593 -0.0462
H 2.3972 0.5829 -0.2345
H 1.9235 1.7247 -1.4895
H -0.3186 0.6747 -1.6121
H 1.4414 -0.3102 -3.0353
H 1.8966 -1.3985 -1.7186
H -0.4699 -1.9344 -1.8388
H 0.6641 -1.1994 0.3930

Frequencies (harmonic, cm-1): 69, 93, 125, 138, 147, 161, 220, 272, 319, 359, 390, 460, 462, 480, 523, 549, 740, 783, 830, 864, 888, 931, 937, 961, 975, 980, 991, 1066, 1083, 1125, 1135, 1139, 1154, 1171, 1218, 1236, 1264, 1306, 1312, 1332, 1351, 1363, 1375, 1381, 1393, 1398, 1452, 1469, 1472, 1488, 1491, 1494, 1503, 1522, 2975, 3012, 3019, 3026, 3026, 3032, 3050, 3073, 3086, 3091, 3095, 3140, 3156, 3450, 3759
Zero-point energy: 6.034 eV
Entropy at 298.15 K (vibrations below 60 cm^-1 counted as 60): 432.6 J/(mol K)
Rotational constants (GHz): 1.435, 0.831, 0.557